## Geometry, computed (gas phase, Å, at the energy minimum)

### CC(=O)CCC(=O)O/N=C/B(O)O, C6H10BNO5

23
CC(=O)CCC(=O)O/N=C/B(O)O
C 2.2465 -3.2290 1.2664
C 2.2406 -1.9714 0.4451
O 2.1541 -1.9839 -0.7625
C 2.3582 -0.6644 1.2078
C 1.7467 0.4895 0.4407
C 0.2562 0.3066 0.3276
O -0.3864 -0.5547 0.8496
O -0.2580 1.2989 -0.4639
N -1.6577 1.2093 -0.6039
C -2.0930 2.1382 -1.3646
B -3.6516 2.1232 -1.5864
O -4.4265 1.1732 -1.0115
O -4.1898 3.0894 -2.3685
H 1.3054 -3.2801 1.8157
H 3.0520 -3.2063 2.0004
H 2.3426 -4.0978 0.6234
H 1.8941 -0.7729 2.1874
H 3.4233 -0.4851 1.3739
H 1.9356 1.4436 0.9333
H 2.1590 0.5525 -0.5649
H -1.4103 2.8597 -1.8066
H -3.8988 0.5603 -0.4899
H -5.1424 3.0013 -2.4486

Rotational constants (GHz): 2.254, 0.268, 0.258

### CC(=O)CCC(=O)O/N=C\OC(F)(F)F, C7H8F3NO4

23
CC(=O)CCC(=O)O/N=C\OC(F)(F)F
C 2.2774 3.3185 1.5087
C 1.8524 2.1557 0.6566
O 2.2821 1.0364 0.8256
C 0.8446 2.4527 -0.4365
C 0.2093 1.1880 -0.9736
C -0.6316 0.5318 0.0881
O -1.0039 1.0286 1.1057
O -0.9263 -0.7485 -0.3134
N -1.7741 -1.3968 0.5935
C -1.9192 -2.6110 0.2660
O -1.3135 -3.1764 -0.8200
C -1.5458 -4.5053 -0.9872
F -2.8412 -4.7609 -1.1500
F -0.8926 -4.8927 -2.0571
F -1.1302 -5.2116 0.0594
H 1.4457 3.5870 2.1617
H 3.1375 3.0474 2.1121
H 2.5019 4.1894 0.8934
H 0.0908 3.1365 -0.0461
H 1.3716 2.9830 -1.2336
H -0.4393 1.4022 -1.8239
H 0.9625 0.4770 -1.3054
H -2.5580 -3.2310 0.8760

Rotational constants (GHz): 1.579, 0.200, 0.195

### CC(=O)CCC(=O)O/N=C\c1ccc(N)cc1, C12H14N2O3

31
CC(=O)CCC(=O)O/N=C\c1ccc(N)cc1
C 5.5269 0.7083 1.3088
C 4.5824 0.4081 0.1801
O 4.4280 -0.7104 -0.2577
C 3.8319 1.5888 -0.4094
C 2.4713 1.1833 -0.9410
C 1.5879 0.7703 0.2051
O 1.9248 0.7668 1.3571
O 0.3116 0.3733 -0.0676
N -0.0121 0.4259 -1.4426
C -1.2144 0.0317 -1.6561
C -2.2924 -0.4498 -0.7999
C -2.2341 -0.6413 0.5899
C -3.3375 -1.1073 1.2819
C -4.5374 -1.3969 0.6238
N -5.6176 -1.9146 1.3199
C -4.6034 -1.2116 -0.7601
C -3.4986 -0.7482 -1.4495
H 6.1216 -0.1680 1.5460
H 4.9360 1.0030 2.1769
H 6.1728 1.5485 1.0522
H 4.4459 1.9783 -1.2256
H 3.7446 2.3774 0.3366
H 1.9873 1.9886 -1.4901
H 2.5557 0.3451 -1.6300
H -1.4498 0.0837 -2.7142
H -1.3280 -0.4260 1.1290
H -3.2715 -1.2522 2.3524
H -6.5157 -1.7826 0.8884
H -5.6295 -1.7230 2.3065
H -5.5194 -1.4378 -1.2897
H -3.5676 -0.6114 -2.5211

Rotational constants (GHz): 1.443, 0.161, 0.152

### CC(=O)N/C=N\OC(=O)CBr, C5H7BrN2O3

18
CC(=O)N/C=N\OC(=O)CBr
C 0.6997 -2.2844 -2.6049
C 0.8334 -0.8183 -2.3045
O 1.3726 -0.0206 -3.0344
N 0.2976 -0.4366 -1.0805
C 0.3743 0.8557 -0.6354
N -0.1069 1.2996 0.4642
O -0.7542 0.2176 1.1315
C -1.2184 0.5267 2.3753
O -1.8585 -0.3007 2.9551
C -0.8834 1.8779 2.9429
Br 0.9549 1.8591 3.5585
H 0.8749 -2.4423 -3.6629
H 1.4474 -2.8351 -2.0346
H -0.2835 -2.6604 -2.3283
H -0.1679 -1.1077 -0.4933
H 0.8882 1.5571 -1.2740
H -0.9620 2.6729 2.2139
H -1.5082 2.0398 3.8113

Rotational constants (GHz): 1.584, 0.308, 0.278

### CC(=O)N/C=N/OC(=O)CC(C)(C)C, C9H16N2O3

30
CC(=O)N/C=N/OC(=O)CC(C)(C)C
C -2.7661 -4.4578 -3.1945
C -2.8118 -3.1655 -2.4260
O -3.7313 -2.3800 -2.4817
N -1.6917 -2.9220 -1.6549
C -1.5501 -1.7707 -0.9127
N -0.4895 -1.6222 -0.2205
O -0.5679 -0.3652 0.4233
C 0.4420 -0.1793 1.3316
O 1.2586 -1.0055 1.6125
C 0.3564 1.2194 1.8773
C 1.4154 2.1634 1.2705
C 1.3087 2.1653 -0.2528
C 2.8205 1.7390 1.6894
C 1.1327 3.5668 1.8010
H -2.1630 -4.3184 -4.0912
H -2.3256 -5.2610 -2.6069
H -3.7753 -4.7236 -3.4885
H -0.9465 -3.5962 -1.6139
H -2.3648 -1.0607 -0.9706
H -0.6374 1.6197 1.6801
H 0.5047 1.1592 2.9557
H 2.0116 2.8840 -0.6755
H 0.3037 2.4392 -0.5766
H 1.5432 1.1849 -0.6694
H 3.0569 0.7359 1.3399
H 3.5537 2.4332 1.2765
H 2.9199 1.7473 2.7757
H 1.1778 3.5884 2.8908
H 0.1441 3.9103 1.4933
H 1.8711 4.2721 1.4183

Rotational constants (GHz): 1.871, 0.226, 0.216